Heats of reaction, computed (gas phase, 298.15 K, from a machine-learned potential, ±0.03 eV):

| reaction | type | heat of reaction (eV) | ΔG (eV) |
| --- | --- | --- | --- |
| C=CS(=O)(=O)CCOC + C = C=CS(=O)(=O)CC + COC | exchange of groups with methane | 0.236 | 0.158 |
| C=CS(=O)(=O)CCOC + ClCl = C=CS(=O)(=O)CCOCCl + Cl | chlorination of a saturated carbon | -1.334 | -1.308 |
| C=CS(=O)(=O)CCOC + O = COCCS(=O)(=O)C(C)O | addition of water to the C=C bond | -0.701 | -0.193 |
| C=CS(=O)(=O)CCOC + O = COCCS(=O)(=O)CCO | addition of water to the C=C bond | -0.595 | -0.089 |
| N#CC(F)c1csnn1 + C = CC#N + FCc1csnn1 | exchange of groups with methane | -0.205 | -0.268 |
| N#CC(F)c1csnn1 + ClCl = N#CC(F)c1nnsc1Cl + Cl | chlorination of the aromatic ring | -0.944 | -0.916 |
| N#CC(F)c1csnn1 + C = C#N + CC(F)c1csnn1 | exchange of groups with methane | -0.097 | -0.108 |
| N#CC(F)c1csnn1 + O = NC(=O)C(F)c1csnn1 | addition of water to the C≡N bond | -1.061 | -0.562 |
| CS(=O)C(C#N)CBr + ClCl = CS(=O)C(C#N)C(Cl)Br + Cl | chlorination of a saturated carbon | -1.051 | -1.013 |
| CS(=O)C(C#N)CBr + N = CS(=O)C(C#N)CN + Br | exchange of bromine for amino | 0.062 | 0.092 |
| CS(=O)C(C#N)CBr + O = CS(=O)C(CBr)C(N)=O | addition of water to the C≡N bond | -1.038 | -0.511 |
| CS(=O)C(C#N)CBr + Cl = CS(=O)C(C#N)CCl + Br | exchange of bromine for chlorine | 0.096 | 0.102 |
| COC(C)F + C = CC + COCF | exchange of groups with methane | 0.409 | 0.369 |
| COC(C)F + ClCl = COC(C)(F)Cl + Cl | chlorination of a saturated carbon | -1.406 | -1.374 |
| COC(C)F + ClCl = CC(F)OCCl + Cl | chlorination of a saturated carbon | -1.346 | -1.324 |
| C=CC(C)=O + ClCl = C=CC(=O)CCl + Cl | chlorination of a saturated carbon | -1.050 | -1.045 |
| C=CC(C)=O + Br = CC(=O)CCBr | addition of hydrogen bromide to the C=C bond | -0.701 | -0.278 |
| C=CC(C)=O + Cl = CC(=O)CCCl | addition of hydrogen chloride to the C=C bond | -0.608 | -0.187 |
| C=CC(C)=O + C#N = C=CC(C)(O)C#N | addition of hydrogen cyanide to the carbonyl group | -0.387 | 0.104 |
| CN(C)CCOC=O + ClCl = CN(C)CC(Cl)OC=O + Cl | chlorination of a saturated carbon | -1.272 | -1.260 |
| CN(C)CCOC=O + ClCl = CN(C)C(Cl)COC=O + Cl | chlorination of a saturated carbon | -1.467 | -1.466 |
| CN(C)CCOC=O + OO = CN(C)CCOC(=O)O + O | oxidation of the C(=O)-H group with hydrogen peroxide | -3.532 | -3.472 |
| CN(C)CCOC=O + O = CN(C)CCO + O=CO | hydrolysis of the C(=O)-O bond | 0.099 | 0.031 |